# Bonds broken and formed (computed, isolated molecules, 298.15 K, bond dissociation enthalpies in kJ/mol, machine-learned potential, ±3 kJ/mol)

COC(=O)c1cnc(S(C)(=O)=O)cn1 + ClCl (chlorine) → CS(=O)(=O)c1cnc(C(=O)OCCl)cn1 + Cl (hydrogen chloride); broken C-H in COC(=O)c1cnc(S(C)(=O)=O)cn1 416.5, Cl-Cl in ClCl (chlorine) 242.0; formed C-Cl in CS(=O)(=O)c1cnc(C(=O)OCCl)cn1 341.6, H-Cl in Cl (hydrogen chloride) 431.1; ΔH 658.5 - 772.7 = -114.2 kJ/mol